Bond dissociation enthalpies, computed (isolated molecules, 298.15 K, from a machine-learned potential, ±0.5 kcal/mol):

Cc1ccc(C2=CCCS2(=O)=O)cc1:

bond,radicals formed,bond dissociation enthalpy (kcal/mol)
C-C,[CH3] + O=S1(=O)CCC=C1c1cc[c]cc1,103.8
C-C,Cc1cc[c]cc1 + O=S1(=O)[C]=CCC1,123.9
C-H,[CH2]c1ccc(C2=CCCS2(=O)=O)cc1 + [H],88.6
C-H,Cc1[c]cc(C2=CCCS2(=O)=O)cc1 + [H],112.9
C-H,Cc1c[c]c(C2=CCCS2(=O)=O)cc1 + [H],113.8
C-H,Cc1ccc(C2=[C]CCS2(=O)=O)cc1 + [H],111.6
C-H,Cc1ccc(C2=C[CH]CS2(=O)=O)cc1 + [H],81.3
C-H,Cc1ccc(C2=CC[CH]S2(=O)=O)cc1 + [H],99.3

N#CCC1=CCCS1(=O)=O:

bond,radicals formed,bond dissociation enthalpy (kcal/mol)
C-C,[C]#N + [CH2]C1=CCCS1(=O)=O,106.7
C-C,[CH2]C#N + O=S1(=O)[C]=CCC1,100.9
C-H,N#C[CH]C1=CCCS1(=O)=O + [H],84.5
C-H,N#CCC1=[C]CCS1(=O)=O + [H],113.4
C-H,N#CCC1=C[CH]CS1(=O)=O + [H],86.0
C-H,N#CCC1=CC[CH]S1(=O)=O + [H],99.3

N#Cc1ccc(C2=CCCS2(=O)=O)cc1:

bond,radicals formed,bond dissociation enthalpy (kcal/mol)
C-C,[C]#N + O=S1(=O)CCC=C1c1cc[c]cc1,133.5
C-C,N#Cc1cc[c]cc1 + O=S1(=O)[C]=CCC1,123.2
C-H,N#Cc1[c]cc(C2=CCCS2(=O)=O)cc1 + [H],114.7
C-H,N#Cc1c[c]c(C2=CCCS2(=O)=O)cc1 + [H],113.2
C-H,N#Cc1ccc(C2=[C]CCS2(=O)=O)cc1 + [H],111.6
C-H,N#Cc1ccc(C2=C[CH]CS2(=O)=O)cc1 + [H],81.4
C-H,N#Cc1ccc(C2=CC[CH]S2(=O)=O)cc1 + [H],99.4

NC(=O)C1=CCCS1(=O)=O:

bond,radicals formed,bond dissociation enthalpy (kcal/mol)
C-N,[NH2] + O=[C]C1=CCCS1(=O)=O,103.6
C-C,N[C]=O + O=S1(=O)[C]=CCC1,106.8
N-H,[NH]C(=O)C1=CCCS1(=O)=O + [H],117.0
C-H,NC(=O)C1=[C]CCS1(=O)=O + [H],114.2
C-H,NC(=O)C1=C[CH]CS1(=O)=O + [H],84.6
C-H,NC(=O)C1=CC[CH]S1(=O)=O + [H],100.0